Calculated positions (Å), a relaxed molecule. Atoms in the order of the SMILES, hydrogens last

CC(=O)O[C@@H]1O[C@@H]1N(C)C

Bonds of each atom but hydrogen, with their lengths:
C1: C2 1.50, H11 1.09, H12 1.08, H13 1.09
C2: C1 1.50, O3 1.20, O4 1.35
O3: C2 1.20
O4: C2 1.35, C5 1.41
C5: O4 1.41, O6 1.39, C7 1.45, H14 1.09
O6: C5 1.39, C7 1.43
C7: C5 1.45, O6 1.43, N8 1.42, H15 1.09
N8: C7 1.42, C9 1.45, C10 1.46
C9: N8 1.45, H16 1.09, H17 1.11, H18 1.09
C10: N8 1.46, H19 1.09, H20 1.09, H21 1.09

Double bond: C2=O3

atom,x (Å),y (Å),z (Å)
C1,0.61,-2.34,-2.11
C2,0.55,-0.87,-1.83
O3,-0.21,-0.08,-2.33
O4,1.49,-0.52,-0.92
C5,1.45,0.83,-0.53
O6,1.87,1.01,0.78
C7,0.50,1.27,0.48
N8,-0.44,0.36,1.03
C9,-0.43,0.43,2.48
C10,-1.77,0.66,0.51
H11,0.29,-2.88,-1.22
H12,-0.04,-2.58,-2.94
H13,1.64,-2.63,-2.33
H14,1.87,1.50,-1.28
H15,0.24,2.33,0.52
H16,-1.12,-0.31,2.88
H17,-0.73,1.43,2.85
H18,0.57,0.21,2.85
H19,-2.12,1.65,0.82
H20,-2.47,-0.08,0.89
H21,-1.76,0.61,-0.58